Distorted molecules: calculated positions (bohr) and forces (hartree/bohr, ±0.00018); atoms in the order of the SMILES, hydrogens last

# CC(C)[C@H]1N[C@H]1[Si](C)(C)C

Energy above the relaxed shape: 0.0600 hartree

atom x y z Fx Fy Fz
C1 3.550 0.019 4.839 0.0816 -0.0079 -0.0322
C2 2.738 -0.281 2.109 0.0367 -0.0013 0.0186
C3 5.060 -1.114 0.526 -0.0541 0.0547 -0.0306
C4 0.613 -2.061 2.072 -0.0085 -0.0009 -0.0333
N5 -1.844 -1.242 2.873 -0.0349 -0.0418 0.0645
C6 -1.581 -1.847 0.224 0.0256 -0.0342 0.0088
Si7 -2.201 0.606 -2.004 -0.0591 0.0247 -0.0214
C8 -5.704 -0.095 -3.148 0.0233 0.0068 0.0165
C9 -2.217 3.789 -0.500 -0.0455 -0.0162 0.0508
C10 -0.159 0.632 -4.776 -0.0454 -0.0206 -0.0588
H11 5.156 1.373 5.080 -0.0133 -0.0072 -0.0057
H12 4.242 -1.708 5.707 -0.0005 -0.0084 -0.0048
H13 2.123 0.613 5.873 -0.0703 0.0313 0.0522
H14 2.047 1.489 1.477 -0.0035 0.0209 -0.0083
H15 5.645 -2.843 1.119 0.0248 -0.0496 0.0173
H16 6.516 0.331 0.462 0.0026 -0.0029 0.0077
H17 4.330 -1.252 -1.406 0.0072 -0.0061 -0.0022
H18 1.161 -3.933 2.496 0.0019 -0.0214 0.0062
H19 -2.712 -2.884 3.885 0.0209 0.0514 -0.0287
H20 -2.263 -3.697 -0.287 -0.0039 -0.0049 -0.0052
H21 -5.735 -1.898 -4.154 -0.0037 -0.0029 0.0075
H22 -6.227 1.296 -4.577 -0.0038 0.0040 0.0051
H23 -7.013 -0.043 -1.465 0.0112 -0.0027 -0.0220
H24 -0.334 4.373 -0.169 0.0182 0.0126 0.0070
H25 -3.364 3.703 1.519 0.0330 0.0007 -0.0508
H26 -3.220 5.157 -1.630 -0.0005 0.0052 -0.0063
H27 0.099 -1.330 -5.572 -0.0098 0.0177 0.0037
H28 1.644 1.125 -4.362 0.0578 0.0236 0.0146
H29 -0.892 1.946 -6.389 0.0120 -0.0247 0.0299

# C[Si](C)(C)/C=C/C=N\CF

Energy above the relaxed shape: 0.0106 hartree

atom x y z Fx Fy Fz
C1 -2.806 -4.956 -0.388 -0.0005 0.0001 -0.0003
Si2 -1.818 -2.029 1.320 0.0011 -0.0012 0.0003
C3 -4.086 0.587 0.666 -0.0004 -0.0003 0.0001
C4 -1.643 -2.691 4.782 -0.0004 0.0003 0.0003
C5 1.392 -1.082 0.200 -0.0094 0.0364 -0.0147
C6 1.809 1.243 -0.954 0.0865 -0.1011 0.0287
C7 4.527 1.696 -1.716 -0.0242 0.0122 -0.0007
N8 5.486 3.616 -2.805 0.0039 -0.0004 -0.0005
C9 4.206 5.822 -3.582 0.0012 -0.0006 -0.0003
F10 1.608 5.938 -3.129 -0.0005 -0.0001 0.0002
H11 -4.649 -5.599 0.275 -0.0001 -0.0003 0.0000
H12 -1.460 -6.489 -0.092 0.0001 0.0000 0.0001
H13 -2.943 -4.619 -2.416 0.0000 0.0000 0.0002
H14 -3.550 2.321 1.640 0.0002 0.0003 0.0003
H15 -4.196 0.999 -1.350 -0.0001 0.0000 -0.0003
H16 -5.978 0.068 1.302 0.0000 0.0001 0.0000
H17 -0.302 -4.206 5.175 0.0001 -0.0001 0.0001
H18 -3.481 -3.274 5.513 -0.0001 -0.0001 0.0002
H19 -1.039 -1.024 5.833 -0.0002 -0.0002 -0.0002
H20 2.970 -2.380 0.468 0.0014 0.0049 -0.0025
H21 0.476 2.526 -1.263 -0.0534 0.0506 -0.0121
H22 5.864 0.190 -1.280 -0.0049 -0.0006 0.0012
H23 5.043 7.431 -2.610 0.0000 0.0001 0.0001
H24 4.454 6.027 -5.615 -0.0001 0.0000 0.0001

# C#C[C@H]1CC[C@@H](COC)C1=O

Energy above the relaxed shape: 0.0489 hartree

atom x y z Fx Fy Fz
C1 -5.048 1.731 4.902 0.0386 0.0206 -0.0492
C2 -3.642 2.396 3.105 -0.0531 -0.0373 0.0747
C3 -1.878 2.839 1.086 -0.0015 0.0419 0.0064
C4 1.026 2.573 1.687 -0.0537 0.0195 0.0731
C5 2.054 2.500 -0.809 0.0817 0.0026 -0.0413
C6 0.336 0.947 -2.493 0.0203 0.0093 -0.0172
C7 1.229 -1.752 -2.587 -0.0501 -0.0540 -0.0117
O8 1.279 -2.926 -0.098 -0.0043 0.0953 -0.0098
C9 1.715 -5.387 -0.128 -0.0159 -0.0459 -0.0342
C10 -2.249 1.239 -1.236 0.0565 0.0060 0.0192
O11 -4.086 0.182 -1.817 -0.0602 -0.0293 -0.0240
H12 -6.289 1.236 6.474 0.0120 0.0058 -0.0164
H13 -2.333 4.845 0.465 0.0128 -0.0168 0.0008
H14 1.665 4.278 2.812 -0.0058 -0.0227 -0.0109
H15 1.160 0.860 2.901 0.0072 0.0102 -0.0142
H16 2.182 4.494 -1.483 0.0039 -0.0153 0.0000
H17 4.104 1.634 -0.650 -0.0371 0.0202 -0.0133
H18 0.235 1.632 -4.519 0.0022 -0.0066 0.0231
H19 2.947 -2.192 -3.714 -0.0031 0.0118 0.0132
H20 -0.379 -2.775 -3.643 0.0218 0.0081 0.0099
H21 3.435 -5.789 -1.096 0.0151 -0.0123 -0.0123
H22 0.096 -6.409 -0.945 0.0057 -0.0027 -0.0092
H23 1.823 -6.115 1.680 0.0070 -0.0083 0.0432

# NCC(=O)NCF

Energy above the relaxed shape: 0.1307 hartree

atom x y z Fx Fy Fz
N1 -3.286 2.292 0.137 -0.0282 -0.1474 -0.1947
C2 -2.984 -0.184 0.662 0.0365 -0.1043 0.0308
C3 -0.094 -1.617 0.707 -0.1236 0.1489 -0.0584
O4 -0.239 -3.452 1.928 0.0595 -0.0589 0.0158
N5 1.320 0.017 -0.880 0.0599 -0.0541 0.0323
C6 4.024 -0.609 -0.793 -0.0341 -0.0143 -0.0460
F7 5.253 0.578 1.033 0.0162 0.0149 0.0259
H8 -2.754 3.250 1.250 0.0743 0.1931 0.1995
H9 -4.813 2.270 -0.771 -0.0591 0.0428 -0.0269
H10 -4.107 -1.254 -0.722 0.0066 -0.0056 0.0075
H11 -3.517 -0.827 2.581 -0.0083 0.0047 -0.0058
H12 0.784 1.869 -1.365 -0.0058 -0.0361 0.0170
H13 4.808 -0.201 -2.605 0.0118 0.0160 -0.0119
H14 4.246 -2.656 -0.697 -0.0058 0.0002 0.0148

# C=C(CO/C=C/CF)c1ccccc1

Energy above the relaxed shape: 0.0109 hartree

atom x y z Fx Fy Fz
C1 -1.875 -5.147 -0.093 0.0001 -0.0003 0.0000
C2 -0.741 -2.887 -0.096 0.0004 -0.0004 0.0005
C3 -2.220 -0.598 -0.860 0.0007 0.0000 -0.0005
O4 -2.025 1.247 1.085 -0.0002 0.0002 0.0000
C5 -3.111 3.495 0.597 -0.0003 0.0000 -0.0005
C6 -4.415 4.187 -1.456 0.0003 0.0002 0.0008
C7 -5.462 6.782 -1.636 0.0006 -0.0003 0.0000
F8 -4.172 8.176 -3.472 -0.0001 0.0001 -0.0001
C9 1.966 -2.553 0.519 0.0054 -0.0003 0.0015
C10 3.368 -0.575 -0.526 -0.0003 0.0007 -0.0002
C11 5.928 -0.315 -0.003 -0.0022 -0.0057 0.0035
C12 7.130 -2.017 1.597 -0.0018 -0.0266 0.0201
C13 5.818 -4.074 2.789 -0.0609 0.0887 -0.0861
C14 3.190 -4.226 2.158 0.0278 -0.0108 0.0164
H15 -3.866 -5.320 -0.509 -0.0002 0.0001 -0.0001
H16 -0.841 -6.865 0.287 -0.0001 0.0000 0.0001
H17 -1.484 0.201 -2.622 -0.0002 0.0000 0.0002
H18 -4.199 -1.095 -1.162 -0.0003 0.0000 0.0000
H19 -2.819 4.789 2.153 0.0000 0.0001 0.0002
H20 -4.724 2.924 -3.028 -0.0001 -0.0003 -0.0003
H21 -5.265 7.787 0.150 0.0001 0.0001 0.0001
H22 -7.439 6.779 -2.199 -0.0005 0.0000 -0.0001
H23 2.468 0.781 -1.762 0.0000 -0.0002 0.0001
H24 6.980 1.221 -0.841 0.0007 -0.0003 0.0004
H25 9.119 -1.809 2.011 0.0015 0.0026 -0.0015
H26 6.654 -5.279 3.962 0.0328 -0.0475 0.0464
H27 2.119 -5.715 3.058 -0.0033 0.0000 -0.0009

# CC(=O)CC=C=CCl

Energy above the relaxed shape: 0.0087 hartree

atom x y z Fx Fy Fz
C1 2.949 -3.980 -1.365 0.0017 -0.0005 -0.0018
C2 1.416 -1.667 -1.988 -0.0050 -0.0056 0.0132
O3 0.560 -1.291 -4.074 0.0025 0.0045 0.0058
C4 0.986 0.111 0.301 0.0285 0.0578 -0.0922
C5 -0.857 2.213 -0.452 0.0026 -0.0127 0.0141
C6 -2.686 2.870 1.070 -0.0028 0.0029 -0.0003
C7 -4.517 3.497 2.595 0.0004 -0.0002 -0.0002
Cl8 -4.170 5.825 4.885 0.0000 0.0000 0.0001
H9 1.879 -5.175 -0.068 -0.0003 0.0005 -0.0002
H10 4.693 -3.453 -0.405 0.0002 -0.0001 -0.0001
H11 3.366 -5.029 -3.076 0.0005 -0.0006 -0.0002
H12 2.878 1.038 0.549 -0.0129 -0.0094 0.0041
H13 0.495 -0.827 1.874 -0.0183 -0.0335 0.0570
H14 -0.671 3.141 -2.268 0.0033 -0.0032 0.0007
H15 -6.366 2.643 2.556 -0.0002 0.0000 0.0001

# C[Si](C)(C)/C=C\C(=O)CCCl

Energy above the relaxed shape: 0.0537 hartree

atom x y z Fx Fy Fz
C1 -1.695 6.162 -2.136 0.0355 0.0024 0.0398
Si2 -0.094 2.941 -1.401 -0.0636 0.0195 -0.0266
C3 2.780 3.691 0.082 0.0888 -0.0092 0.0035
C4 -0.008 1.257 -4.476 0.0826 -0.0083 0.0006
C5 -2.555 1.457 0.714 0.0296 0.0048 -0.0054
C6 -2.413 -0.736 1.905 0.0313 -0.0428 -0.0087
C7 -0.356 -2.744 1.623 0.0564 0.0954 -0.0737
O8 1.524 -2.118 0.115 -0.0689 -0.0376 0.0616
C9 -0.463 -5.112 3.020 -0.0466 -0.0179 -0.0251
C10 1.745 -6.648 2.384 0.0228 -0.0543 -0.0086
Cl11 1.427 -9.651 4.102 0.0026 0.0060 -0.0004
H12 -3.465 6.016 -2.986 -0.0330 -0.0067 -0.0144
H13 -0.483 7.156 -3.488 -0.0003 0.0049 0.0065
H14 -1.969 7.310 -0.304 0.0082 -0.0140 -0.0293
H15 3.968 1.910 0.417 -0.0177 0.0223 -0.0033
H16 2.713 4.647 1.904 -0.0049 0.0025 -0.0027
H17 4.072 4.854 -1.245 -0.0237 -0.0137 0.0202
H18 1.091 -0.593 -4.257 -0.0245 0.0210 -0.0052
H19 -1.742 1.106 -5.336 -0.0452 -0.0137 -0.0132
H20 1.116 2.306 -5.955 -0.0058 -0.0035 0.0183
H21 -4.113 2.614 1.220 -0.0162 0.0086 0.0010
H22 -3.863 -1.395 3.034 -0.0332 -0.0078 0.0273
H23 -2.296 -6.138 2.339 0.0294 0.0163 0.0128
H24 -0.746 -4.801 5.013 0.0026 0.0018 0.0079
H25 3.548 -5.894 2.989 -0.0013 0.0042 -0.0015
H26 1.894 -7.374 0.396 -0.0048 0.0199 0.0187

# CC#C[C@H](Cl)CC(=O)OC

Energy above the relaxed shape: 0.0085 hartree

atom x y z Fx Fy Fz
C1 -0.032 -6.772 5.092 -0.0005 -0.0003 -0.0010
C2 0.052 -4.275 3.925 0.0001 0.0004 -0.0002
C3 0.120 -2.197 2.992 0.0098 0.0178 -0.0023
C4 0.352 0.363 1.865 -0.0888 -0.0602 -0.0271
Cl5 -2.331 2.225 3.002 0.0089 0.0000 -0.0001
C6 0.022 0.147 -1.039 0.0120 0.0071 0.0101
C7 0.554 2.683 -2.220 0.0000 -0.0007 -0.0026
O8 2.103 4.160 -1.447 -0.0001 0.0000 0.0001
O9 -0.862 3.069 -4.278 0.0001 0.0005 -0.0002
C10 -0.385 5.423 -5.531 -0.0005 0.0006 0.0001
H11 -1.134 -6.713 6.827 -0.0002 -0.0001 0.0003
H12 1.865 -7.419 5.554 -0.0004 0.0002 -0.0002
H13 -0.895 -8.141 3.823 0.0002 0.0001 0.0003
H14 1.928 1.286 2.348 0.0590 0.0348 0.0183
H15 1.454 -1.171 -1.726 0.0002 0.0001 -0.0010
H16 -1.822 -0.554 -1.613 0.0001 0.0002 0.0056
H17 1.568 5.512 -6.159 0.0001 -0.0001 0.0000
H18 -0.754 6.990 -4.254 0.0000 -0.0004 -0.0003
H19 -1.666 5.467 -7.127 0.0001 -0.0001 0.0002